Calculated proton affinities (gas phase, 298.15 K, ±0.5 kcal/mol):

C#Cc1ncc(S)cn1:

ion formed           atom  proton affinity (kcal/mol)
C#Cc1ncc(S)c[nH+]1   N     213.7
C#Cc1ncc([SH2+])cn1  S     176.1

O=C(O)CN=CCO:

ion formed        atom  proton affinity (kcal/mol)
O=C(O)C[NH+]=CCO  N     222.6